# Tautomers (calculated, gas phase, 298.15 K, ±2 kJ/mol)

tautomer A: tautomer B, ΔH (A to B) (kJ/mol), ΔG (A to B) (kJ/mol), B at equilibrium (%)
C[Si](C)(C)C(Br)CC=C(N)O: C[Si](C)(C)C(Br)CCC(N)=O, -103, -104, >99
C[Si](C)(C)C(Br)CCC(=N)O: C[Si](C)(C)C(Br)CCC(N)=O, -50, -52, >99